Vibrations, calculated (isolated molecules, harmonic)

NC(=O)CNC(=O)NCC(N)=O, C5H10N4O3

Vibrational wavenumbers, cm⁻¹: 32, 36, 54, 61, 106, 173, 209, 269, 275, 302, 357, 407, 415, 425, 442, 470, 500, 543, 557, 653, 673, 700, 755, 776, 788, 889, 896, 900, 999, 1048, 1071, 1144, 1149, 1198, 1242, 1280, 1316, 1358, 1363, 1405, 1411, 1472, 1475, 1520, 1594, 1630, 1631, 1712, 1768, 1772, 3090, 3092, 3159, 3160, 3541, 3545, 3634, 3640, 3705, 3709
Zero-point energy: 464 kJ/mol
Entropy at 298.15 K (vibrations below 60 cm^-1 counted as 60): 465.0 J/(mol K)
Rotational constants (GHz): 2.858, 0.383, 0.374

CC(=O)c1cc(N)c(CO[C@@H]2CCC[C@@H]2C(F)(F)F)c(/C=N\O)c1, C16H19F3N2O3

Vibrational wavenumbers, cm⁻¹: 21, 32, 34, 45, 46, 56, 78, 92, 100, 128, 131, 156, 174, 186, 189, 228, 239, 249, 280, 308, 313, 330, 354, 376, 403, 427, 449, 465, 473, 501, 503, 533, 541, 560, 561, 569, 582, 607, 636, 649, 661, 674, 722, 731, 798, 803, 814, 818, 875, 876, 893, 911, 913, 914, 933, 954, 973, 987, 998, 1020, 1040, 1047, 1078, 1079, 1098, 1120, 1139, 1146, 1154, 1196, 1201, 1229, 1234, 1250, 1254, 1280, 1291, 1296, 1307, 1317, 1327, 1336, 1352, 1353, 1358, 1368, 1386, 1396, 1397, 1417, 1446, 1464, 1479, 1487, 1496, 1501, 1505, 1523, 1525, 1626, 1649, 1671, 1698, 1745, 3018, 3048, 3053, 3062, 3071, 3080, 3095, 3104, 3111, 3119, 3124, 3134, 3166, 3166, 3188, 3209, 3544, 3661, 3830
Zero-point energy: 897 kJ/mol
Entropy at 298.15 K (vibrations below 60 cm^-1 counted as 60): 666.5 J/(mol K)
Rotational constants (GHz): 0.462, 0.135, 0.125